Distorted molecules, computed positions (Å) and forces (kcal/mol/Å, ±0.2). Atoms in the order of the SMILES, hydrogens last

# COc1ccc([C@@H](O)/C=C\CC#N)cc1

Energy above the relaxed shape: 18.4 kcal/mol

atom  x (Å)   y (Å)   z (Å)   Fx (kcal/mol/Å)  Fy (kcal/mol/Å)  Fz (kcal/mol/Å)
C1    -3.636  -0.744  2.319   19.3             40.4             26.2
O2    -2.808  0.436   2.092   -47.2            -27.3            42.6
C3    -1.927  0.375   1.130   35.3             14.5             -36.7
C4    -1.699  -0.691  0.258   -77.0            -49.9            66.4
C5    -0.752  -0.671  -0.667  36.9             -17.0            -55.0
C6    0.026   0.455   -0.841  44.2             -16.8            -57.9
C7    1.122   0.499   -1.956  -4.0             -2.8             38.2
O8    0.822   1.468   -2.949  -3.3             -6.6             -0.7
C9    2.490   0.889   -1.392  -43.8            18.6             -53.8
C10   3.121   0.378   -0.386  0.3              -32.2            36.2
C11   2.579   -0.737  0.475   58.8             -42.3            -5.6
C12   2.312   -1.998  -0.293  24.7             128.0            75.7
N13   2.019   -2.917  -0.850  -29.6            -106.2           -65.2
C14   -0.167  1.536   -0.069  -28.7            43.5             56.4
C15   -1.166  1.516   0.943   24.7             2.3              -26.5
H16   -3.057  -1.617  2.526   13.5             -9.4             10.3
H17   -4.300  -0.479  3.145   6.7              -3.0             -3.7
H18   -4.185  -0.933  1.463   -29.7            -7.0             -39.5
H19   -2.311  -1.620  0.434   18.1             23.9             -10.8
H20   -0.602  -1.550  -1.310  0.4              10.2             7.6
H21   1.186   -0.521  -2.352  0.4              2.6              -7.3
H22   -0.075  1.289   -3.251  3.8              2.1              0.3
H23   2.943   1.678   -1.958  6.0              7.4              -4.6
H24   4.084   0.741   -0.154  20.6             7.2              7.8
H25   1.735   -0.473  1.030   -36.1            10.1             13.4
H26   3.343   -1.040  1.241   -12.8            9.0              -15.8
H27   0.435   2.441   -0.152  -2.3             -6.7             -5.0
H28   -1.363  2.377   1.545   0.7              7.5              7.2

# OB(O)[C@H]1C=C[C@@H](Cl)C=C1

Energy above the relaxed shape: 91.7 kcal/mol

atom  x (Å)   y (Å)   z (Å)   Fx (kcal/mol/Å)  Fy (kcal/mol/Å)  Fz (kcal/mol/Å)
O1    -1.015  1.735   0.951   -133.5           -41.1            -130.3
B2    0.066   1.152   1.377   16.1             -7.8             -53.1
O3    0.477   1.728   2.443   38.0             95.6             149.1
C4    0.935   0.058   0.598   -122.3           -35.9            9.6
C5    -0.086  -1.145  0.739   52.3             -17.3            58.3
C6    -0.680  -1.684  -0.304  -42.7            -30.9            -38.3
C7    -0.565  -1.027  -1.675  -0.8             40.4             98.2
Cl8   -2.172  0.016   -1.814  23.8             -13.2            -7.5
C9    0.641   -0.121  -1.730  -216.6           -172.7           -174.3
C10   1.192   0.340   -0.816  209.2            162.6            312.6
H11   -1.526  1.182   0.124   48.0             54.1             71.9
H12   -0.036  2.566   2.893   37.3             -83.9            -52.8
H13   1.696   -0.152  1.239   62.8             -12.9            28.6
H14   -0.103  -1.710  1.767   -3.7             31.4             -45.6
H15   -1.370  -2.614  -0.271  29.8             40.1             4.6
H16   -0.611  -1.773  -2.359  -8.4             -36.6            -60.4
H17   0.814   0.233   -2.596  31.4             47.1             -147.6
H18   2.024   1.106   -0.813  -20.6            -19.2            -23.2

# CS[C@@H]1C[C@@H]1/C=C\C(C)C

Energy above the relaxed shape: 3.5 kcal/mol

atom  x (Å)   y (Å)   z (Å)   Fx (kcal/mol/Å)  Fy (kcal/mol/Å)  Fz (kcal/mol/Å)
C1    2.406   0.837   2.277   -0.6             -0.1             -0.4
S2    3.349   -0.129  1.084   0.1              -0.1             0.2
C3    2.154   -1.388  0.736   0.0              0.0              -0.6
C4    2.094   -1.939  -0.656  -0.4             0.1              0.5
C5    0.939   -1.115  -0.138  0.3              -0.1             -0.2
C6    0.701   0.223   -0.707  -0.9             -1.7             1.2
C7    -0.489  0.811   -0.880  1.4              -76.2            33.8
C8    -1.843  0.264   -0.543  0.0              -2.0             1.1
C9    -2.568  1.210   0.414   0.4              0.1              -0.6
C10   -2.664  0.064   -1.817  0.4              -0.4             0.4
H11   2.144   0.229   3.141   0.2              0.0              0.1
H12   1.504   1.231   1.813   0.2              -0.1             0.2
H13   3.039   1.659   2.601   0.2              0.2              0.0
H14   1.997   -2.094  1.541   -0.1             0.0              0.2
H15   1.957   -3.002  -0.777  0.1              0.0              0.0
H16   2.725   -1.465  -1.393  0.2              0.0              -0.2
H17   0.062   -1.676  0.153   0.3              0.1              -0.1
H18   1.591   0.764   -1.006  -0.1             0.2              -0.1
H19   -0.495  1.724   -1.288  -0.5             79.6             -35.6
H20   -1.735  -0.703  -0.051  -0.4             -0.1             0.1
H21   -2.690  2.192   -0.046  -0.2             0.3              0.0
H22   -2.008  1.340   1.338   0.1              -0.1             0.3
H23   -3.559  0.829   0.660   -0.3             0.0              0.2
H24   -2.176  -0.640  -2.490  0.0              0.0              -0.1
H25   -3.658  -0.315  -1.582  -0.2             0.1              -0.1
H26   -2.780  1.010   -2.347  -0.2             0.4              -0.2

# CC(=O)OC/C=C/COO

Energy above the relaxed shape: 65.6 kcal/mol

atom  x (Å)   y (Å)   z (Å)   Fx (kcal/mol/Å)  Fy (kcal/mol/Å)  Fz (kcal/mol/Å)
C1    -0.978  -2.544  1.082   140.2            -63.5            -238.9
C2    -0.032  -1.385  1.055   -100.8           -8.5             80.4
O3    1.092   -1.388  0.761   67.7             14.9             -32.4
O4    -0.724  -0.362  1.718   46.7             -1.1             -24.4
C5    0.060   0.871   1.720   -49.4            -8.5             3.8
C6    0.146   1.407   0.347   85.5             92.6             14.0
C7    -0.437  1.063   -0.767  -17.7            24.1             -56.4
C8    -0.080  1.618   -2.202  56.6             -107.6           106.6
O9    0.664   0.439   -2.797  -0.4             31.4             31.3
O10   1.864   0.279   -1.944  16.5             37.8             -49.0
H11   -1.495  -2.540  0.001   7.6              4.7              61.4
H12   -0.196  -3.571  0.764   -54.0            65.7             35.3
H13   -1.516  -2.700  1.853   -88.6            -18.7            117.2
H14   1.046   0.746   2.155   -1.3             -4.1             2.5
H15   -0.606  1.497   2.337   17.6             3.1              -1.5
H16   0.972   2.349   0.320   -49.4            -59.4            -3.0
H17   -1.211  0.352   -0.743  -18.0            -26.4            -1.0
H18   0.507   2.439   -1.969  35.2             36.4             -13.7
H19   -0.873  1.775   -2.790  -65.1            12.5             -52.2
H20   1.699   -0.333  -1.251  -28.9            -25.7            19.9

# C=CCSCC(F)(F)F

Energy above the relaxed shape: 3.6 kcal/mol

atom  x (Å)   y (Å)   z (Å)   Fx (kcal/mol/Å)  Fy (kcal/mol/Å)  Fz (kcal/mol/Å)
C1    2.177   -0.550  0.286   -1.1             2.0              0.5
C2    1.185   -1.043  1.029   5.1              83.9             -16.3
C3    0.088   -0.204  1.586   0.6              2.1              -0.1
S4    -1.524  -0.586  0.831   0.1              -0.2             -0.2
C5    -1.187  -0.233  -0.897  -0.5             0.3              0.3
C6    -1.274  1.226   -1.268  0.3              0.4              -0.4
F7    -0.385  1.973   -0.598  -0.2             -0.1             -0.1
F8    -2.481  1.743   -1.041  0.0              -0.2             0.2
F9    -1.012  1.386   -2.574  0.0              -0.1             0.2
H10   2.950   -1.188  -0.115  0.2              -0.4             0.0
H11   2.240   0.509   0.073   0.5              0.1              -0.3
H12   1.131   -2.022  1.206   -4.7             -87.6            16.2
H13   0.302   0.857   1.480   -0.4             -0.1             0.1
H14   -0.076  -0.418  2.642   -0.1             -0.1             0.1
H15   -0.198  -0.595  -1.172  0.4              -0.1             -0.2
H16   -1.931  -0.765  -1.485  0.0              0.0              -0.1

# C=C/C=C(\C#N)C(=O)[Si](C)(C)C

Energy above the relaxed shape: 10.8 kcal/mol

atom  x (Å)   y (Å)   z (Å)   Fx (kcal/mol/Å)  Fy (kcal/mol/Å)  Fz (kcal/mol/Å)
C1    4.223   1.713   1.689   9.7              33.1             -19.1
C2    3.250   0.821   1.523   -13.4            38.8             -17.0
C3    2.097   1.136   0.714   -14.7            -13.8            -8.3
C4    1.014   0.295   0.516   57.4             47.0             -3.7
C5    1.013   -0.980  1.095   -10.7            -22.7            14.2
N6    0.931   -2.019  1.607   3.0              2.9              -3.5
C7    -0.025  0.731   -0.422  -45.0            -13.9            -0.1
O8    -0.025  1.837   -0.935  11.1             4.2              -0.6
Si9   -1.580  -0.409  -0.716  -16.1            20.6             -45.0
C10   -2.498  -0.716  0.835   11.9             -22.2            43.1
C11   -2.689  0.596   -1.946  34.8             -51.3            -14.2
C12   -1.042  -1.981  -1.535  20.6             -6.1             -23.1
H13   5.068   1.518   2.317   6.2              -2.3             5.1
H14   4.228   2.688   1.143   -2.7             -21.8            13.2
H15   3.295   -0.065  2.053   -2.1             -41.6            19.4
H16   2.086   2.102   0.182   -2.7             -12.5            7.3
H17   -2.768  0.223   1.349   0.7              -10.7            -3.8
H18   -1.881  -1.361  1.548   -13.7            23.3             -17.8
H19   -3.392  -1.330  0.680   -0.6             8.0              -5.1
H20   -2.981  1.488   -1.497  -17.5            36.0             16.5
H21   -2.095  0.850   -2.849  -7.7             -3.9             11.1
H22   -3.551  -0.019  -2.261  6.6              8.6              5.1
H23   -0.436  -2.569  -0.845  0.5              -2.6             -0.9
H24   -0.404  -1.788  -2.452  -15.4            -1.7             23.2
H25   -1.869  -2.613  -1.874  -0.2             4.6              3.8